Geometry, computed (isolated molecules, Å, at the energy minimum)

18
C5H8ClN3O
C 0.68 -0.57 1.31
C -0.55 -0.35 0.42
H 1.58 -0.47 0.71
O 1.35 2.53 -0.56
H -0.47 -2.26 -0.27
H -1.43 -1.28 -1.16
C -1.77 -0.45 1.25
C 0.80 1.48 -0.84
H 2.14 0.84 -2.21
C -0.50 1.08 -0.15
H 0.86 -0.30 -1.85
H 0.69 0.15 2.12
Cl 0.69 -2.19 2.03
N -2.76 -0.52 1.85
H -0.66 1.80 0.65
H -1.32 1.19 -0.86
N -0.55 -1.33 -0.66
N 1.25 0.63 -1.79
SMILES: N#C[C@](N)(CCl)CC(N)=O

18
C5H9ClN2O
H 0.15 -0.20 2.52
H 0.05 0.40 -2.28
O -0.84 0.76 -2.34
H -2.54 0.67 -1.28
H 1.79 -0.62 1.98
Cl 1.43 1.69 1.96
C 0.92 -0.00 1.78
H 1.66 0.97 -0.61
N 1.35 0.00 -0.70
H -0.68 1.58 0.15
H -1.69 -0.86 -1.37
C 0.38 -0.27 0.36
C 0.08 -1.72 0.33
N -0.14 -2.85 0.36
C -0.91 0.52 0.09
H 2.17 -0.58 -0.59
H -1.62 0.29 0.89
C -1.56 0.22 -1.25
SMILES: N#C[C@](N)(CCl)CCO

14
C4H6Cl2N2
Cl -2.13 1.56 0.76
H 1.72 0.53 1.12
Cl 2.22 -1.55 -0.44
C -0.44 -1.05 1.11
N -0.80 -1.84 1.87
C -1.19 0.68 -0.47
C 0.03 -0.02 0.15
H -0.84 1.41 -1.19
H 1.08 0.05 -1.72
H 0.42 1.46 1.48
H 0.13 -1.45 -1.48
C 0.76 -0.71 -1.00
N 0.90 0.98 0.74
H -1.86 -0.04 -0.93
SMILES: N#CC(N)(CCl)CCl

22
C9H9ClN2O
C -1.69 -2.70 0.63
C 1.77 2.58 -0.20
Cl 1.08 3.53 1.13
C -1.96 -1.54 1.36
C 0.07 -0.56 0.55
C -0.53 -2.78 -0.13
H -0.31 -3.67 -0.69
C -1.08 -0.47 1.32
H -1.26 0.43 1.89
H -2.37 -3.53 0.66
H 2.73 2.20 0.13
H -1.05 1.09 -1.16
O 0.96 0.51 0.55
H 1.88 3.23 -1.05
N 1.96 0.24 -2.66
H 1.27 -1.77 -0.75
H -2.86 -1.48 1.96
H -0.85 2.38 -0.14
C 0.86 1.41 -0.56
N -0.44 1.86 -0.91
C 0.36 -1.71 -0.18
C 1.46 0.75 -1.75
SMILES: N#C[C@](N)(CCl)Oc1ccccc1